# Isomers of C4H6N6O (computed, isolated molecules, 298.15 K, machine-learned potential, ±0.02 eV)

{"isomer": "NN(/C=N/O)c1ccnnn1", "relative_enthalpy_ev": 1.418}
{"isomer": "N#Cc1[nH]nnc1[C@H](N)NO", "relative_enthalpy_ev": 0.000}